Calculated enthalpies of isomers (isolated molecules, 298.15 K)

C14H20 (±3 kJ/mol):

isomer,enthalpy above the lowest of these (kJ/mol)
CC(C)(C)[C@H]1CC[C@@H]1c1ccccc1,0
CC(C)[C@H]1CC[C@@H]1Cc1ccccc1,7
C1=C[C@@H](C2CCC2)C=C[C@H]1C1CCC1,191

C6H11ClO (±0.8 kJ/mol):

isomer,enthalpy above the lowest of these (kJ/mol)
CO[C@H]1CC[C@H](Cl)C1,0
CO[C@H]1CC[C@@H](Cl)C1,4

C10H12O2 (±0.9 kJ/mol):

isomer,enthalpy above the lowest of these (kJ/mol)
C=C(CO/C=C\C#CC)[C@H]1CO1,0
C=C(CO/C=C/C#CC)[C@H]1CO1,0

C6H11BO4S (±0.9 kJ/mol):

isomer,enthalpy above the lowest of these (kJ/mol)
O=C(O)[C@H]1CCCS[C@@H]1B(O)O,0
O=C(O)[C@H]1CCCS[C@H]1B(O)O,2